Bond lengths and angles, computed (gas phase, atoms numbered as in the SMILES, hydrogens last)

**CC(C)(C)/C(CCO)=N/O**

{"bond": "C1-C2", "length_angstrom": 1.534}
{"bond": "C2-C3", "length_angstrom": 1.526}
{"bond": "C2-C4", "length_angstrom": 1.532}
{"bond": "C2-C5", "length_angstrom": 1.521}
{"bond": "C5-C6", "length_angstrom": 1.508}
{"bond": "C6-C7", "length_angstrom": 1.532}
{"bond": "C7-O8", "length_angstrom": 1.412}
{"bond": "C5=N9", "length_angstrom": 1.278}
{"bond": "N9-O10", "length_angstrom": 1.419}

{"angle": "C1-C2-C3", "value_degrees": 108.7}
{"angle": "C1-C2-C4", "value_degrees": 109.3}
{"angle": "C1-C2-C5", "value_degrees": 108.5}
{"angle": "C3-C2-C4", "value_degrees": 108.9}
{"angle": "C3-C2-C5", "value_degrees": 111.6}
{"angle": "C4-C2-C5", "value_degrees": 109.8}
{"angle": "C2-C5-C6", "value_degrees": 119.7}
{"angle": "C2-C5-N9", "value_degrees": 116.0}
{"angle": "C6-C5-N9", "value_degrees": 124.2}
{"angle": "C5-C6-C7", "value_degrees": 114.2}
{"angle": "C6-C7-O8", "value_degrees": 113.9}
{"angle": "C5-N9-O10", "value_degrees": 111.8}

**CC(C)(C)/C(CCO)=N\O**

{"bond": "C1-C2", "length_angstrom": 1.531}
{"bond": "C2-C3", "length_angstrom": 1.534}
{"bond": "C2-C4", "length_angstrom": 1.534}
{"bond": "C2-C5", "length_angstrom": 1.529}
{"bond": "C5-C6", "length_angstrom": 1.510}
{"bond": "C6-C7", "length_angstrom": 1.520}
{"bond": "C7-O8", "length_angstrom": 1.413}
{"bond": "C5=N9", "length_angstrom": 1.282}
{"bond": "N9-O10", "length_angstrom": 1.406}

{"angle": "C1-C2-C3", "value_degrees": 107.5}
{"angle": "C1-C2-C4", "value_degrees": 107.5}
{"angle": "C1-C2-C5", "value_degrees": 111.4}
{"angle": "C3-C2-C4", "value_degrees": 110.7}
{"angle": "C3-C2-C5", "value_degrees": 109.8}
{"angle": "C4-C2-C5", "value_degrees": 109.9}
{"angle": "C2-C5-C6", "value_degrees": 119.9}
{"angle": "C2-C5-N9", "value_degrees": 126.3}
{"angle": "C6-C5-N9", "value_degrees": 113.8}
{"angle": "C5-C6-C7", "value_degrees": 115.3}
{"angle": "C6-C7-O8", "value_degrees": 113.1}
{"angle": "C5-N9-O10", "value_degrees": 114.5}

**CC(C)(C)/C(CN)=N/O**

{"bond": "C1-C2", "length_angstrom": 1.533}
{"bond": "C2-C3", "length_angstrom": 1.533}
{"bond": "C2-C4", "length_angstrom": 1.525}
{"bond": "C2-C5", "length_angstrom": 1.516}
{"bond": "C5-C6", "length_angstrom": 1.512}
{"bond": "C6-N7", "length_angstrom": 1.463}
{"bond": "C5=N8", "length_angstrom": 1.279}
{"bond": "N8-O9", "length_angstrom": 1.415}

{"angle": "C1-C2-C3", "value_degrees": 109.5}
{"angle": "C1-C2-C4", "value_degrees": 109.0}
{"angle": "C1-C2-C5", "value_degrees": 109.0}
{"angle": "C3-C2-C4", "value_degrees": 108.9}
{"angle": "C3-C2-C5", "value_degrees": 108.6}
{"angle": "C4-C2-C5", "value_degrees": 111.8}
{"angle": "C2-C5-C6", "value_degrees": 120.4}
{"angle": "C2-C5-N8", "value_degrees": 117.3}
{"angle": "C6-C5-N8", "value_degrees": 122.4}
{"angle": "C5-C6-N7", "value_degrees": 114.4}
{"angle": "C5-N8-O9", "value_degrees": 111.1}

**CC(C)(C)/C(CS(C)(=O)=O)=N/O**

{"bond": "C1-C2", "length_angstrom": 1.528}
{"bond": "C2-C3", "length_angstrom": 1.531}
{"bond": "C2-C4", "length_angstrom": 1.534}
{"bond": "C2-C5", "length_angstrom": 1.530}
{"bond": "C5-C6", "length_angstrom": 1.502}
{"bond": "C6-S7", "length_angstrom": 1.790}
{"bond": "S7-C8", "length_angstrom": 1.762}
{"bond": "S7=O9", "length_angstrom": 1.435}
{"bond": "S7=O10", "length_angstrom": 1.433}
{"bond": "C5=N11", "length_angstrom": 1.281}
{"bond": "N11-O12", "length_angstrom": 1.406}

{"angle": "C1-C2-C3", "value_degrees": 108.9}
{"angle": "C1-C2-C4", "value_degrees": 109.2}
{"angle": "C1-C2-C5", "value_degrees": 111.4}
{"angle": "C3-C2-C4", "value_degrees": 109.1}
{"angle": "C3-C2-C5", "value_degrees": 109.5}
{"angle": "C4-C2-C5", "value_degrees": 108.7}
{"angle": "C2-C5-C6", "value_degrees": 122.9}
{"angle": "C2-C5-N11", "value_degrees": 115.4}
{"angle": "C6-C5-N11", "value_degrees": 121.6}
{"angle": "C5-C6-S7", "value_degrees": 115.4}
{"angle": "C6-S7-C8", "value_degrees": 104.9}
{"angle": "C6-S7-O9", "value_degrees": 108.3}
{"angle": "C6-S7-O10", "value_degrees": 106.6}
{"angle": "C8-S7-O9", "value_degrees": 107.9}

**CC(C)(C)/C(CS(C)(=O)=O)=N\O**

{"bond": "C1-C2", "length_angstrom": 1.535}
{"bond": "C2-C3", "length_angstrom": 1.531}
{"bond": "C2-C4", "length_angstrom": 1.535}
{"bond": "C2-C5", "length_angstrom": 1.527}
{"bond": "C5-C6", "length_angstrom": 1.507}
{"bond": "C6-S7", "length_angstrom": 1.790}
{"bond": "S7-C8", "length_angstrom": 1.764}
{"bond": "S7=O9", "length_angstrom": 1.433}
{"bond": "S7=O10", "length_angstrom": 1.436}
{"bond": "C5=N11", "length_angstrom": 1.284}
{"bond": "N11-O12", "length_angstrom": 1.398}

{"angle": "C1-C2-C3", "value_degrees": 108.1}
{"angle": "C1-C2-C4", "value_degrees": 110.6}
{"angle": "C1-C2-C5", "value_degrees": 109.7}
{"angle": "C3-C2-C4", "value_degrees": 107.5}
{"angle": "C3-C2-C5", "value_degrees": 111.3}
{"angle": "C4-C2-C5", "value_degrees": 109.6}
{"angle": "C2-C5-C6", "value_degrees": 122.1}
{"angle": "C2-C5-N11", "value_degrees": 127.4}
{"angle": "C6-C5-N11", "value_degrees": 110.5}
{"angle": "C5-C6-S7", "value_degrees": 113.8}
{"angle": "C6-S7-C8", "value_degrees": 104.2}
{"angle": "C6-S7-O9", "value_degrees": 106.7}
{"angle": "C6-S7-O10", "value_degrees": 108.9}
{"angle": "C8-S7-O9", "value_degrees": 108.3}

**CC(C)(C)/C(Cc1ccc(F)cc1)=N/O**

{"bond": "C1-C2", "length_angstrom": 1.534}
{"bond": "C2-C3", "length_angstrom": 1.526}
{"bond": "C2-C4", "length_angstrom": 1.532}
{"bond": "C2-C5", "length_angstrom": 1.519}
{"bond": "C5-C6", "length_angstrom": 1.507}
{"bond": "C6-C7", "length_angstrom": 1.514}
{"bond": "C7:C8", "length_angstrom": 1.394}
{"bond": "C8:C9", "length_angstrom": 1.391}
{"bond": "C9:C10", "length_angstrom": 1.382}
{"bond": "C10-F11", "length_angstrom": 1.345}
{"bond": "C10:C12", "length_angstrom": 1.382}
{"bond": "C12:C13", "length_angstrom": 1.390}
{"bond": "C5=N14", "length_angstrom": 1.279}
{"bond": "N14-O15", "length_angstrom": 1.412}
{"bond": "C13:C7", "length_angstrom": 1.395}

{"angle": "C1-C2-C3", "value_degrees": 108.7}
{"angle": "C1-C2-C4", "value_degrees": 109.2}
{"angle": "C1-C2-C5", "value_degrees": 108.7}
{"angle": "C3-C2-C4", "value_degrees": 109.0}
{"angle": "C3-C2-C5", "value_degrees": 111.5}
{"angle": "C4-C2-C5", "value_degrees": 109.7}
{"angle": "C2-C5-C6", "value_degrees": 119.9}
{"angle": "C2-C5-N14", "value_degrees": 116.8}
{"angle": "C6-C5-N14", "value_degrees": 123.2}
{"angle": "C5-C6-C7", "value_degrees": 113.7}
{"angle": "C6-C7-C8", "value_degrees": 119.8}
{"angle": "C6-C7-C13", "value_degrees": 121.6}
{"angle": "C8-C7-C13", "value_degrees": 118.6}
{"angle": "C7-C8-C9", "value_degrees": 121.3}